Bonds broken and formed, calculated (isolated molecules, 298.15 K, bond dissociation enthalpies in kJ/mol, ±2 kJ/mol):

CC(C)CC(N)CCc1ccccc1 + hydrogen, [H][H] -> CC(C)CCN + ethylbenzene, CCc1ccccc1
Broken: C-C in CC(C)CC(N)CCc1ccccc1 346.0, H-H in hydrogen, [H][H] 435.4
Formed: C-H in CC(C)CCN 382.4, C-H in ethylbenzene, CCc1ccccc1 425.8
ΔH = 781.4 - 808.2 = -26.8 kJ/mol

C#Cc1cc(C(C)(C)C)no1 + hydrogen chloride, Cl -> CC(C)(C)c1cc(Cl)on1 + acetylene, C#C
Broken: C-C in C#Cc1cc(C(C)(C)C)no1 601.8, Cl-H in hydrogen chloride, Cl 431.1
Formed: C-Cl in CC(C)(C)c1cc(Cl)on1 415.5, C-H in acetylene, C#C 557.2
ΔH = 1032.9 - 972.7 = 60.2 kJ/mol